**Conformers of O=C(/C=C\[C@H](O)c1cccs1)c1ccco1, calculated (gas phase, atoms numbered as in the SMILES, hydrogens last, from a machine-learned potential, ±0.1 kcal/mol)**

conformer	shape	ΔE (kcal/mol)
1	O1-C2-C3-C4 21°; C3-C4-C5-O6 -75°; C4-C5-O6-H20 71°; C4-C5-C7-C8 116°; O1-C2-C12-C13 0°; hydrogen bond O6-H···O1 1.98 Å	0.00
2	O1-C2-C3-C4 -9°; C3-C4-C5-O6 -149°; C4-C5-O6-H20 -174°; C4-C5-C7-C8 -102°; O1-C2-C12-C13 -1°	0.18
3	O1-C2-C3-C4 7°; C3-C4-C5-O6 36°; C4-C5-O6-H20 -61°; C4-C5-C7-C8 26°; O1-C2-C12-C13 0°; hydrogen bond O6-H···O1 1.79 Å	0.75
4	O1-C2-C3-C4 11°; C3-C4-C5-O6 33°; C4-C5-O6-H20 -60°; C4-C5-C7-C8 41°; O1-C2-C12-C13 0°; hydrogen bond O6-H···O1 1.80 Å	0.76